Bonds broken and formed, computed (gas phase, 298.15 K, bond dissociation enthalpies in kcal/mol, ±0.5 kcal/mol)

CC(C)(C)c1ccc(S)nc1 + hydrogen chloride (Cl) → CC(C)(C)c1ccc(Cl)nc1 + hydrogen sulfide (S)
Broken: C-S in CC(C)(C)c1ccc(S)nc1 85.1, Cl-H in hydrogen chloride (Cl) 103.0
Formed: C-Cl in CC(C)(C)c1ccc(Cl)nc1 93.1, S-H in hydrogen sulfide (S) 90.9
ΔH = 188.1 - 184.0 = 4.1 kcal/mol